Geometry (computed, isolated molecules, Å, at the energy minimum)

29
C10H9F4N5S
H -0.506 0.084 1.753
C 1.616 -0.613 1.457
N 2.030 -0.042 0.262
H -0.857 1.369 -2.859
F -2.268 -2.331 -2.358
H -0.955 3.154 -1.139
C -1.524 -0.213 -1.594
H -2.493 1.567 -2.212
F -3.547 -0.639 -2.720
C 0.463 1.743 -0.438
N 2.712 -3.139 5.059
C 0.477 -1.159 3.262
H 0.857 2.248 0.437
C -1.477 1.255 -1.973
C -2.277 -1.034 -2.651
N 1.733 -1.700 3.264
H 2.338 1.812 -1.279
N 1.412 1.489 -1.537
N 2.449 -1.371 2.141
C 2.275 -2.474 4.217
H -0.204 -1.341 4.073
F -1.733 -0.874 -3.855
S 0.093 -0.975 -1.367
C -0.939 2.107 -0.833
C 0.360 -0.447 2.105
H 2.800 -0.543 -0.158
C 1.033 0.394 -0.657
F -2.277 -0.341 -0.434
H -1.590 2.015 0.037
SMILES: N#Cn1ccc(N[C@]23N[C@H]2CC[C@@](F)(C(F)(F)F)S3)n1

29
C10H9F4N5S
C -2.821 1.189 2.065
C -0.444 -0.723 -0.357
F -3.679 2.197 1.921
H 2.072 -1.905 -1.836
C 3.803 -1.686 -0.509
C -1.868 1.616 -0.230
H -1.005 2.032 0.285
C 5.048 -0.792 1.370
H -2.612 2.407 -0.300
F -3.726 0.191 0.183
N -0.331 -1.359 -1.672
N 3.952 -0.905 0.604
C 2.536 -1.483 -0.966
H 0.614 0.621 0.755
H 4.614 -2.296 -0.866
H -2.177 1.419 -2.403
F -3.370 0.300 2.887
H -2.344 -0.769 -1.363
C -2.495 0.553 0.705
F -1.720 1.669 2.642
C 1.969 -0.550 -0.051
C -1.436 1.137 -1.660
N 6.014 -0.721 2.005
C -1.357 -0.341 -1.471
N 0.722 0.069 -0.084
N 2.813 -0.204 0.905
H -0.782 -2.267 -1.705
H -0.481 1.585 -1.917
S -1.507 -0.983 1.061
SMILES: N#Cn1ccc(N[C@]23N[C@@H]2CC[C@](F)(C(F)(F)F)S3)n1

29
C10H9F4N5S
C -1.814 -1.246 -0.150
N 0.518 1.134 -1.994
S -0.153 -1.547 -0.916
F -3.734 -2.495 0.422
H -3.501 -0.006 0.121
C -2.595 -2.565 -0.264
C 2.915 0.556 -0.070
C -0.901 0.870 -1.722
F -2.898 -2.826 -1.536
C -2.063 1.309 -0.885
H 5.034 0.437 0.632
C 4.141 0.582 3.206
H -0.170 0.463 1.127
F -1.622 -1.064 1.219
C 3.973 0.517 0.790
N 4.765 0.566 4.182
C -2.718 -0.081 -0.632
H -1.249 0.228 -2.522
H 2.942 0.506 -1.143
N 2.087 0.681 2.056
H -2.785 1.942 -1.399
C 1.773 0.661 0.776
H -1.762 1.800 0.037
H -3.186 -0.405 -1.561
N 0.443 0.777 0.386
N 3.455 0.598 2.052
C 0.141 0.223 -0.899
F -1.892 -3.585 0.213
H 0.857 1.969 -1.525
SMILES: N#Cn1ccc(N[C@]23N[C@@H]2CC[C@@](F)(C(F)(F)F)S3)n1